## Enthalpies of homolysis, calculated (gas phase, 298.15 K, from a machine-learned potential, ±0.4 kcal/mol)

### C=CCC(Cl)CO

bond,radicals formed,enthalpy of homolysis (kcal/mol)
C-H,[CH]=CCC(Cl)CO + [H],111.4
C-H,C=[C]CC(Cl)CO + [H],108.0
O-H,C=CCC(Cl)C[O] + [H],106.2
C-C,[CH]=C + [CH2]C(Cl)CO,99.9
C-H,C=CC[C](Cl)CO + [H],97.8
C-O,[CH2]C(Cl)CC=C + [OH],95.1
C-H,C=CCC(Cl)[CH]O + [H],94.6
C-C,C=CC[CH]Cl + [CH2]O,86.8
C-Cl,C=CC[CH]CO + [Cl],86.6
C-H,C=C[CH]C(Cl)CO + [H],85.9
C-C,[CH2]C=C + OC[CH]Cl,75.2

### CC(=O)NC(Cl)CO

bond,radicals formed,enthalpy of homolysis (kcal/mol)
N-H,CC(=O)[N]C(Cl)CO + [H],111.6
O-H,CC(=O)NC(Cl)C[O] + [H],108.2
C-H,[CH2]C(=O)NC(Cl)CO + [H],100.7
C-N,CC([NH])=O + OC[CH]Cl,97.8
C-N,C[C]=O + [NH]C(Cl)CO,97.1
C-O,[CH2]C(Cl)NC(C)=O + [OH],97.0
C-H,CC(=O)NC(Cl)[CH]O + [H],96.9
C-H,CC(=O)N[C](Cl)CO + [H],95.6
C-C,[CH3] + O=[C]NC(Cl)CO,89.9
C-C,CC(=O)N[CH]Cl + [CH2]O,85.8
C-Cl,CC(=O)N[CH]CO + [Cl],80.5